**Tautomers (computed, isolated molecules, 298.15 K, from a machine-learned potential, ±1.5 kJ/mol)**

tautomer A: tautomer B | ΔH (A to B) (kJ/mol) | ΔG (A to B) (kJ/mol) | B at equilibrium (%)
C#CC(C)=C[N+](=O)[O-]: C#CC(C)=C=[N+]([O-])O | 154.4 | 151.0 | <1